Calculated isomers (gas phase, 298.15 K):

C10H10O4S (±0.7 kcal/mol):

isomer: enthalpy above the lowest of these (kcal/mol)
CS(=O)(=O)c1ccc2cc(CO)oc2c1: 0.0
COc1cc2ccc(S(C)(=O)=O)cc2o1: 5.3

C5H8O3 (±0.18 kcal/mol):

CC/C=C/C(=O)OO: 0.0
CC/C=C\C(=O)OO: 2.1

C7H14NP (±0.4 kcal/mol):

CP(C)[N@@]1C[C@H]1C1CC1: 14.7
C=C(C)[C@@H]1N[C@H]1P(C)C: 9.7
C=C(/C=C/P(C)C)CN: 0.0
C=CC[C@@H]1N[C@H]1P(C)C: 13.2
C=C(/C=C/CN)P(C)C: 1.6
C=C(C)N1C[C@@H]1P(C)C: 13.0

C9H11NO (±0.5 kcal/mol):

Nc1ccc(CCC=O)cc1: 1.2
C[C@@H](C=O)c1ccc(N)cc1: 0.0
N[C@@H](C=O)Cc1ccccc1: 5.4

C11H12N4O6S (±0.9 kcal/mol):

O=C(O)c1cc(NC(=O)N(CO)c2nc(CCO)cs2)no1: 7.3
N#Cc1cnsc1NC(=O)N[C@@]1(C(=O)OCO)CCOCO1: 0.0
CCO[C@@](C(=O)OC)(c1ncon1)S(=O)(=O)c1ccncn1: 64.7
COC(=O)c1ccc([C@@H](CO)NS(=O)(=O)c2nnno2)cc1: 62.8

C9H14O2 (±0.2 kcal/mol):

C=C[C@@H]1C[C@H](OC)CCC1=O: 0.6
C=C[C@@H]1C[C@@H](OC)CCC1=O: 0.0

C6H7BrSi (±0.4 kcal/mol):

[SiH3]c1cccc(Br)c1: 0.0
[SiH3]c1ccc(Br)cc1: 0.0

C16H26F2N2O2SSi (±0.3 kcal/mol):

CSC[C@@]1(C(F)F)C[C@H](OCc2cccnc2O)N[C@@H]1[Si](C)(C)C: 2.7
CSC[C@@]1(C(F)F)C[C@@H](OCc2cccnc2O)N[C@@H]1[Si](C)(C)C: 0.0
CSC[C@@]1(C(F)F)C[C@@H](OCc2cccnc2O)N[C@H]1[Si](C)(C)C: 0.2
CSC[C@@]1(C(F)F)C[C@H](OCc2cccnc2O)N[C@H]1[Si](C)(C)C: 0.6